## Bond lengths and angles, calculated (gas phase, atoms numbered as in the SMILES, hydrogens last)

### O=C(Cc1nnns1)[C@@H]1CC[C@@H]2S[C@H]([C@@H](CO)C(F)(F)F)C[C@H]2N1

| bond | length (Å) |
| --- | --- |
| O1=C2 | 1.212 |
| C2-C3 | 1.512 |
| C3-C4 | 1.491 |
| C4:N5 | 1.311 |
| N5:N6 | 1.358 |
| N6:N7 | 1.278 |
| N7:S8 | 1.672 |
| C2-C9 | 1.532 |
| C9-C10 | 1.534 |
| C10-C11 | 1.531 |
| C11-C12 | 1.516 |
| C12-S13 | 1.814 |
| S13-C14 | 1.848 |
| C14-C15 | 1.539 |
| C15-C16 | 1.526 |
| C16-O17 | 1.415 |
| C15-C18 | 1.521 |
| C18-F19 | 1.345 |
| C18-F20 | 1.342 |
| C18-F21 | 1.332 |
| C14-C22 | 1.536 |
| C22-C23 | 1.514 |
| C23-N24 | 1.457 |
| S8:C4 | 1.699 |
| N24-C9 | 1.456 |
| C23-C12 | 1.516 |

| angle | value (degrees) |
| --- | --- |
| O1-C2-C3 | 121.1 |
| O1-C2-C9 | 121.2 |
| C3-C2-C9 | 117.7 |
| C2-C3-C4 | 114.9 |
| C3-C4-N5 | 120.5 |
| C3-C4-S8 | 128.0 |
| N5-C4-S8 | 111.5 |
| C4-N5-N6 | 111.4 |
| N5-N6-N7 | 115.3 |
| N6-N7-S8 | 111.6 |
| N7-S8-C4 | 90.1 |
| C2-C9-C10 | 113.6 |
| C2-C9-N24 | 112.7 |
| C10-C9-N24 | 110.7 |

### CC(=O)OCC(=O)SCCCl

| bond | length (Å) |
| --- | --- |
| C1-C2 | 1.495 |
| C2=O3 | 1.200 |
| C2-O4 | 1.362 |
| O4-C5 | 1.419 |
| C5-C6 | 1.517 |
| C6=O7 | 1.204 |
| C6-S8 | 1.774 |
| S8-C9 | 1.806 |
| C9-C10 | 1.513 |
| C10-Cl11 | 1.786 |

| angle | value (degrees) |
| --- | --- |
| C1-C2-O3 | 126.5 |
| C1-C2-O4 | 110.6 |
| O3-C2-O4 | 123.0 |
| C2-O4-C5 | 115.0 |
| O4-C5-C6 | 112.8 |
| C5-C6-O7 | 121.3 |
| C5-C6-S8 | 114.7 |
| O7-C6-S8 | 123.9 |
| C6-S8-C9 | 97.9 |
| S8-C9-C10 | 111.0 |
| C9-C10-Cl11 | 109.7 |

### CCc1ncc(C(C)=O)cn1

| bond | length (Å) |
| --- | --- |
| C1-C2 | 1.529 |
| C2-C3 | 1.495 |
| C3:N4 | 1.343 |
| N4:C5 | 1.328 |
| C5:C6 | 1.395 |
| C6-C7 | 1.490 |
| C7-C8 | 1.506 |
| C7=O9 | 1.214 |
| C6:C10 | 1.389 |
| C10:N11 | 1.333 |
| N11:C3 | 1.337 |

| angle | value (degrees) |
| --- | --- |
| C1-C2-C3 | 110.4 |
| C2-C3-N4 | 117.0 |
| C2-C3-N11 | 117.2 |
| N4-C3-N11 | 125.8 |
| C3-N4-C5 | 116.6 |
| N4-C5-C6 | 122.6 |
| C5-C6-C7 | 120.2 |
| C5-C6-C10 | 115.8 |
| C7-C6-C10 | 124.0 |
| C6-C7-C8 | 118.2 |
| C6-C7-O9 | 120.2 |
| C8-C7-O9 | 121.6 |
| C6-C10-N11 | 122.7 |
| C10-N11-C3 | 116.5 |